**Bonds broken and formed, computed (isolated molecules, 298.15 K, bond dissociation enthalpies in kJ/mol, machine-learned potential, ±3 kJ/mol)**

CC(C)CCC(CC(F)(F)F)N(C)C + hydrogen chloride (Cl) → CN(C)C(CCC(C)(C)Cl)CC(F)(F)F + hydrogen ([H][H]): ΔH 41.9 kJ/mol
  broken: C-H in CC(C)CCC(CC(F)(F)F)N(C)C 404.3, Cl-H in hydrogen chloride (Cl) 431.1
  formed: C-Cl in CN(C)C(CCC(C)(C)Cl)CC(F)(F)F 358.1, H-H in hydrogen ([H][H]) 435.4

CC(C)CCC(Cc1ccccc1)CC(F)(F)F + methane (C) → CCC(F)(F)F + CC(C)CCCCc1ccccc1: ΔH 10.6 kJ/mol
  broken: C-C in CC(C)CCC(Cc1ccccc1)CC(F)(F)F 379.1, C-H in methane (C) 438.0
  formed: C-C in CCC(F)(F)F 392.8, C-H in CC(C)CCCCc1ccccc1 413.7

CC(CCN)CCCO + chlorine (ClCl) → NCCC(CCl)CCCO + hydrogen chloride (Cl): ΔH -121.4 kJ/mol
  broken: C-H in CC(CCN)CCCO 424.2, Cl-Cl in chlorine (ClCl) 242.0
  formed: C-Cl in NCCC(CCl)CCCO 356.5, H-Cl in hydrogen chloride (Cl) 431.1